Torsional profiles (computed, gas phase, the rest relaxed at each angle, atoms numbered as in the SMILES, hydrogens last, from a machine-learned potential, ±0.1 kcal/mol):

**CP(C)[C@@H]1CC[C@@H]1C(F)F**

C1-P2-C4-C5 angle (degrees)	energy (kcal/mol)
0	6.1
60	2.4
120	4.5
180	0.2
240	1.3
300	0.5

**C[C@@H](N=O)c1ccc(C#N)cc1**

C1-C2-N3-O4 angle (degrees)	energy (kcal/mol)
0	0.5
60	1.4
120	1.0
180	1.8
240	0.0
300	1.2

**CC(C)[C@@H](F)Cl**

C1-C2-C4-F5 angle (degrees)	energy (kcal/mol)
0	4.6
60	0.1
120	5.0
180	0.0
240	6.8
300	0.2

**N#Cc1ccc([C@@H]2[C@H]3[C@@H](S)[C@@H]23)cc1**

C5-C6-C7-C8 angle (degrees)	energy (kcal/mol)
0	1.1
60	0.7
120	2.0
180	1.1
240	0.6
300	2.0

**COc1ccc(C2=NOCC2)cc1**

C1-O2-C3-C4 angle (degrees)	energy (kcal/mol)
0	0.0
60	3.1
120	3.0
180	0.1
240	3.0
300	3.1

**CC(=O)c1ccc([Si](C)(C)C)o1**

C6-C7-Si8-C9 angle (degrees)	energy (kcal/mol)
0	0.0
60	0.9
120	0.0
180	0.9
240	0.0
300	0.9